Distorted molecules: calculated positions (Å) and forces (eV/Å, ±0.009); atoms in the order of the SMILES, hydrogens last

C#CCC[C@@H](O)C(=O)O

Energy above the relaxed shape: 1.20 eV

Positions:
C1 -0.93 -2.47 1.81
C2 -0.64 -1.30 1.82
C3 -0.26 0.11 1.79
C4 0.57 0.46 0.54
C5 -0.26 0.27 -0.73
O6 -1.41 1.08 -0.69
C7 0.56 0.62 -1.95
O8 0.29 1.39 -2.63
O9 1.64 -0.15 -2.09
H10 -1.21 -3.50 1.81
H11 -1.16 0.72 1.80
H12 0.32 0.35 2.68
H13 1.45 -0.18 0.50
H14 0.88 1.50 0.61
H15 -0.54 -0.78 -0.81
H16 -1.37 1.65 -1.46
H17 2.09 0.14 -2.90

Forces:
C1 0.00 0.00 0.01
C2 0.00 0.00 0.00
C3 0.03 0.01 0.02
C4 -0.08 -0.06 0.00
C5 0.12 -0.52 0.50
O6 0.05 0.07 -0.13
C7 3.96 -12.62 11.50
O8 -4.98 14.17 -12.36
O9 1.06 -1.02 0.20
H10 0.01 0.01 0.00
H11 -0.01 0.00 0.00
H12 0.00 -0.01 0.02
H13 -0.02 0.02 -0.01
H14 0.01 0.01 0.01
H15 -0.04 0.02 0.06
H16 -0.06 -0.02 0.08
H17 -0.02 -0.06 0.09

C[S@@](=O)[C@@H]1CCCC1=O

Energy above the relaxed shape: 1.98 eV

Positions:
C1 2.32 -1.46 0.46
S2 0.54 -1.57 0.41
O3 0.09 -2.15 1.69
C4 0.24 0.24 0.52
C5 -1.23 0.48 0.85
C6 -1.92 0.46 -0.52
C7 -0.94 1.17 -1.44
C8 0.22 0.80 -0.76
O9 1.49 0.99 -1.43
H10 2.71 -2.47 0.33
H11 2.60 -1.08 1.44
H12 2.66 -0.81 -0.34
H13 0.95 0.63 1.24
H14 -1.61 -0.26 1.55
H15 -1.33 1.46 1.31
H16 -2.07 -0.57 -0.85
H17 -2.90 0.94 -0.49
H18 -0.99 0.90 -2.49
H19 -1.05 2.26 -1.37

Forces:
C1 0.02 0.03 0.00
S2 0.02 -0.43 -0.08
O3 0.03 0.10 -0.03
C4 -1.39 -0.52 2.10
C5 -0.78 -0.37 0.85
C6 -1.25 -0.02 0.20
C7 -3.17 0.38 -0.36
C8 12.87 1.73 -5.98
O9 -6.36 -0.98 3.34
H10 -0.04 -0.01 0.01
H11 0.00 0.00 0.02
H12 -0.05 0.05 -0.03
H13 0.03 0.09 -0.27
H14 -0.11 0.04 0.03
H15 0.01 0.02 0.00
H16 0.03 0.01 -0.01
H17 -0.07 -0.09 0.06
H18 0.28 -0.06 0.13
H19 -0.06 0.03 0.02